# Calculated enthalpies of homolysis (gas phase, 298.15 K, from a machine-learned potential, ±0.02 eV)

## FC1C=C1

bond	radicals formed	enthalpy of homolysis (eV)
C-F	fluorine atom, [F] + [CH]1C=C1	5.179
C-H	FC1[C]=C1 + hydrogen atom, [H]	4.743
C-H	F[C]1C=C1 + hydrogen atom, [H]	4.556

## C=CC=C(Cl)C(=O)S

bond	radicals formed	enthalpy of homolysis (eV)
C-C	vinyl radical, [CH]=C + [CH]=C(Cl)C(=O)S	5.233
C-H	[CH]=CC=C(Cl)C(=O)S + hydrogen atom, [H]	4.864
C-H	C=C[C]=C(Cl)C(=O)S + hydrogen atom, [H]	4.531
C-H	C=[C]C=C(Cl)C(=O)S + hydrogen atom, [H]	4.187
C-Cl	C=CC=[C]C(=O)S + chlorine atom, [Cl]	4.136
C-C	C=CC=[C]Cl + O=[C]S	3.957
S-H	C=CC=C(Cl)C(=O)[S] + hydrogen atom, [H]	3.796
C-S	C=CC=C(Cl)[C]=O + sulfanyl radical, [SH]	3.181

## CS(=O)(=O)c1ncsn1

bond	radicals formed	enthalpy of homolysis (eV)
C-H	CS(=O)(=O)c1n[c]sn1 + hydrogen atom, [H]	4.925
C-H	[CH2]S(=O)(=O)c1ncsn1 + hydrogen atom, [H]	4.562
C-S	C[S](=O)=O + [c]1ncsn1	3.327
C-S	methyl radical, [CH3] + O=[S](=O)c1ncsn1	3.223

## OC1CCCNCCC1

bond	radicals formed	enthalpy of homolysis (eV)
O-H	[O]C1CCCNCCC1 + hydrogen atom, [H]	4.689
C-H	OC1[CH]CCNCCC1 + hydrogen atom, [H]	4.239
C-H	OC1C[CH]CNCCC1 + hydrogen atom, [H]	4.229
C-O	hydroxyl radical, [OH] + [CH]1CCCNCCC1	4.225
C-H	O[C]1CCCNCCC1 + hydrogen atom, [H]	4.105
N-H	OC1CCC[N]CCC1 + hydrogen atom, [H]	4.100
C-H	OC1CC[CH]NCCC1 + hydrogen atom, [H]	3.989